Acidities, computed (gas phase, 298.15 K, ±0.5 kcal/mol)

**C#CCCN(C)C(C)=O**

ion formed,atom,deprotonation enthalpy (kcal/mol)
C#CCCN(C)C([CH2-])=O,C,372.5
[C-]#CCCN(C)C(C)=O,C,373.3

**C#CCN(C)C(=O)CC**

ion formed,atom,deprotonation enthalpy (kcal/mol)
[C-]#CCN(C)C(=O)CC,C,369.2
C#CCN(C)C(=O)[CH-]C,C,372.7

**C#CCN(C)C(=O)CN**

ion formed,atom,deprotonation enthalpy (kcal/mol)
[C-]#CCN(C)C(=O)CN,C,366.6
C#CCN(C)C(=O)[CH-]N,C,370.8
C#CCN(C)C(=O)C[NH-],N,381.4